Heats of reaction (computed, isolated molecules, 298.15 K, ±0.5 kcal/mol):

reaction                                       ΔH (kcal/mol)  Gibbs energy of reaction (kcal/mol)
CS(=O)CC[SiH3] + ClCl = O=S(CCl)CC[SiH3] + Cl  -25.2          -24.5
CS(=O)CC[SiH3] + C = CCS(C)=O + C[SiH3]        0.2            -0.8